# Conformers, computed (gas phase, atoms numbered as in the SMILES, hydrogens last, from a machine-learned potential, ±0.4 kJ/mol)

## CCN(C)C[C@@]1(O)C[C@@H](CO)[C@H]1OC(=O)c1nc[nH]n1

conformer: shape, ΔE (kJ/mol)
- 1: C1-C2-N3-C4 66°; C2-N3-C5-C6 157°; N3-C5-C6-O7 -44°; C5-C6-O7-H31 30°; C8-C9-C10-O11 -175°; hydrogen bond O7-H···N3 2.05 Å; hydrogen bond O11-H···O15 2.00 Å, 0.00
- 2: C1-C2-N3-C4 -71°; C2-N3-C5-C6 -82°; N3-C5-C6-O7 -44°; C5-C6-O7-H31 30°; C8-C9-C10-O11 -175°; hydrogen bond O7-H···N3 2.03 Å; hydrogen bond O11-H···O15 2.00 Å, 0.35
- 3: C1-C2-N3-C4 -66°; C2-N3-C5-C6 -156°; N3-C5-C6-O7 43°; C5-C6-O7-H31 -30°; C8-C9-C10-O11 53°; hydrogen bond O7-H···N3 2.06 Å, 8.96
- 4: C1-C2-N3-C4 65°; C2-N3-C5-C6 80°; N3-C5-C6-O7 42°; C5-C6-O7-H31 -28°; C8-C9-C10-O11 -62°; hydrogen bond O7-H···N3 2.05 Å, 9.43
- 5: C1-C2-N3-C4 57°; C2-N3-C5-C6 -87°; N3-C5-C6-O7 70°; C5-C6-O7-H31 -89°; C8-C9-C10-O11 -73°; hydrogen bond O7-H···O15 2.19 Å, 13.51

## CCN(C)Nc1cc(C#Cc2nn[nH]n2)[nH]n1

- 1: C1-C2-N3-C4 171°; C2-N3-N5-C6 153°; N3-N5-C6-C7 -38°, 0.00
- 2: C1-C2-N3-C4 -171°; C2-N3-N5-C6 -153°; N3-N5-C6-C7 38°, 0.59
- 3: C1-C2-N3-C4 68°; C2-N3-N5-C6 80°; N3-N5-C6-C7 37°, 2.92
- 4: C1-C2-N3-C4 174°; C2-N3-N5-C6 95°; N3-N5-C6-C7 35°, 3.10
- 5: C1-C2-N3-C4 -63°; C2-N3-N5-C6 151°; N3-N5-C6-C7 -38°, 6.01

## CCN(C)c1cc(Br)ccc1/C=N/c1cccc2cncnc12

- 1: C1-C2-N3-C4 73°; C2-N3-C5-C6 -115°; C10-C11-C12-N13 10°; C12-N13-C14-C15 129°, 0.00
- 2: C1-C2-N3-C4 68°; C2-N3-C5-C6 114°; C10-C11-C12-N13 -15°; C12-N13-C14-C15 -132°, 1.59
- 3: C1-C2-N3-C4 76°; C2-N3-C5-C6 -118°; C10-C11-C12-N13 25°; C12-N13-C14-C15 -134°, 5.89
- 4: C1-C2-N3-C4 66°; C2-N3-C5-C6 115°; C10-C11-C12-N13 -24°; C12-N13-C14-C15 134°, 7.28

## CCN(C)c1cc(Br)ccc1/C=N\c1cccc2cncnc12

- 1: C1-C2-N3-C4 -77°; C2-N3-C5-C6 120°; C10-C11-C12-N13 -35°; C12-N13-C14-C15 124°, 0.00
- 2: C1-C2-N3-C4 -163°; C2-N3-C5-C6 22°; C10-C11-C12-N13 34°; C12-N13-C14-C15 -124°, 3.32
- 3: C1-C2-N3-C4 70°; C2-N3-C5-C6 121°; C10-C11-C12-N13 126°; C12-N13-C14-C15 -63°, 9.98
- 4: C1-C2-N3-C4 73°; C2-N3-C5-C6 126°; C10-C11-C12-N13 140°; C12-N13-C14-C15 131°, 10.10